## Bonds broken and formed (computed, isolated molecules, 298.15 K, bond dissociation enthalpies in kcal/mol, machine-learned potential, ±0.5 kcal/mol)

COC(=O)C(O)O + OO (hydrogen peroxide) → OC(O)O + COC(=O)O: ΔH -76.6 kcal/mol
  broken: C-C in COC(=O)C(O)O 90.7, O-O in OO (hydrogen peroxide) 50.1
  formed: C-O in OC(O)O 105.5, C-O in COC(=O)O 111.9

COC(=O)C(O)OC + Cl (hydrogen chloride) → COC(=O)C(O)(Cl)OC + [H][H] (hydrogen): ΔH 12.7 kcal/mol
  broken: C-H in COC(=O)C(O)OC 85.5, Cl-H in Cl (hydrogen chloride) 103.0
  formed: C-Cl in COC(=O)C(O)(Cl)OC 71.7, H-H in [H][H] (hydrogen) 104.1